## Calculated bonds broken and formed (isolated molecules, 298.15 K, bond dissociation enthalpies in kcal/mol, from a machine-learned potential, ±0.5 kcal/mol)

N#CCCCCS + chlorine (ClCl) → N#CCCl + SCCCCl
Broken: C-C in N#CCCCCS 83.4, Cl-Cl in chlorine (ClCl) 57.8
Formed: C-Cl in N#CCCl 71.1, C-Cl in SCCCCl 85.5
ΔH = 141.2 - 156.6 = -15.4 kcal/mol

N#CCCCC[N+](=O)[O-] + chlorine (ClCl) → N#CCC(Cl)CC[N+](=O)[O-] + hydrogen chloride (Cl)
Broken: C-H in N#CCCCC[N+](=O)[O-] 100.2, Cl-Cl in chlorine (ClCl) 57.8
Formed: C-Cl in N#CCC(Cl)CC[N+](=O)[O-] 83.0, H-Cl in hydrogen chloride (Cl) 103.0
ΔH = 158.0 - 186.0 = -28.0 kcal/mol